Reaction enthalpies from bond strengths (calculated, isolated molecules, 298.15 K, bond dissociation enthalpies in kJ/mol, machine-learned potential, ±3 kJ/mol)

OCc1cccc2cc[nH]c12 + CCl → C + OC(Cl)c1cccc2cc[nH]c12: ΔH -35.3 kJ/mol
  broken: H-C in OCc1cccc2cc[nH]c12 349.2, C-Cl in CCl 349.7
  formed: H-C in C 438.0, C-Cl in OC(Cl)c1cccc2cc[nH]c12 296.2

Oc1cccc2cc(Cc3ccccc3)[nH]c12 + Cl → ClCc1ccccc1 + Oc1cccc2cc[nH]c12: ΔH 48.1 kJ/mol
  broken: C-C in Oc1cccc2cc(Cc3ccccc3)[nH]c12 415.3, Cl-H in Cl 431.1
  formed: C-Cl in ClCc1ccccc1 299.6, C-H in Oc1cccc2cc[nH]c12 498.7